Reaction thermochemistry, calculated (isolated molecules, 298.15 K, from a machine-learned potential, ±0.6 kcal/mol):

reaction: ΔH (kcal/mol)
CN=C(CC=O)OC + hydroxylamine, NO ⇌ CN=C(CC=NO)OC + water, O: -13.3
CN=C(CC=O)OC + chlorine, ClCl ⇌ COC(CC=O)=NCCl + hydrogen chloride, Cl: -30.2
CN=C(CC=O)OC + methane, C ⇌ formaldehyde, C=O + CCC(=NC)OC: 9.5
CN=C(CC=O)OC + water, O ⇌ CN=C(CC(O)O)OC: -9.6
CN=C(CC=O)OC + hydrogen cyanide, C#N ⇌ CN=C(CC(O)C#N)OC: -15.0
CN=C(CC=O)OC + hydrogen, [H][H] ⇌ CNC(CC=O)OC: -14.1
CN=C(CC=O)OC + chlorine, ClCl ⇌ CN=C(OC)C(Cl)C=O + hydrogen chloride, Cl: -24.8
CN=C(CC=O)OC + hydrogen, [H][H] ⇌ CN=C(CCO)OC: -19.1